## Enthalpies of isomers (computed, gas phase, 298.15 K)

### C13H8N4O3 (±4 kJ/mol)

isomer	enthalpy above the lowest of these (kJ/mol)
O=[N+]([O-])c1cc2ccncc2nc1Oc1cccnc1	264.4
O=C(c1ncc[nH]1)c1cccc2cc([N+](=O)[O-])ncc12	185.9
N#Cc1cc([C@](C#N)(OC(N)=O)c2ccccc2)no1	116.2
O=C(Oc1ccccn1)c1cnc(O)c2cnncc12	0.0

### C11H16O (±2 kJ/mol)

isomer	enthalpy above the lowest of these (kJ/mol)
O=C=C(CC1CCC1)C1CCC1	233.6
COCC[C@H](C)c1ccccc1	35.6
COC[C@H](C)Cc1ccccc1	33.1
CO[C@H](C)CCc1ccccc1	27.2
C[C@H](CCCO)c1ccccc1	0.2
C[C@H](CCO)Cc1ccccc1	0.0

### C5H7BrOS (±0.8 kJ/mol)

isomer	enthalpy above the lowest of these (kJ/mol)
CSCC(=O)/C=C\Br	12.9
CSCC(=O)/C=C/Br	0.0

### C11H9ClN2 (±1 kJ/mol)

isomer	enthalpy above the lowest of these (kJ/mol)
N#CC/N=C\C=C/c1ccc(Cl)cc1	24.0
N#CC/N=C\C=C\c1ccc(Cl)cc1	10.3
N#CC/N=C/C=C\c1ccc(Cl)cc1	4.9
N#CC/N=C/C=C/c1ccc(Cl)cc1	0.0

### C11H15N (±0.9 kJ/mol)

isomer	enthalpy above the lowest of these (kJ/mol)
C#C[C@H](C=C)N/C=C\C1CCC1	5.8
C#C[C@H](C=C)N/C=C/C1CCC1	0.0

### C12H14O2 (±1 kJ/mol)

isomer	enthalpy above the lowest of these (kJ/mol)
CCOC(=O)/C=C\Cc1ccccc1	6.8
CCOC(=O)/C=C/Cc1ccccc1	0.0